Bond dissociation enthalpies of C#CCC(=O)C[N+](=O)[O-] (computed, isolated molecules, 298.15 K, ±2 kJ/mol):

bond: radicals formed | bond dissociation enthalpy (kJ/mol)
- C-N: C#CCC([CH2])=O + O=[N+][O-] | 212
- C-C: C#C[CH2] + O=[C]C[N+](=O)[O-] | 306
- C-C: C#CC[C]=O + [CH2][N+](=O)[O-] | 339
- C-H: C#C[CH]C(=O)C[N+](=O)[O-] + hydrogen atom ([H]) | 352
- C-H: C#CCC(=O)[CH][N+](=O)[O-] + hydrogen atom ([H]) | 401
- C-C: [C]#C + [CH2]C(=O)C[N+](=O)[O-] | 490
- C-H: [C]#CCC(=O)C[N+](=O)[O-] + hydrogen atom ([H]) | 561